Computed conformers (gas phase, atoms numbered as in the SMILES, hydrogens last, from a machine-learned potential, ±0.4 kJ/mol)

**Cc1cccc(NCF)c1**

| conformer | shape | energy above the lowest (kJ/mol) |
| --- | --- | --- |
| 1 | C5-C6-N7-C8 -179°; C6-N7-C8-F9 70° | 0.0 |
| 2 | C5-C6-N7-C8 -178°; C6-N7-C8-F9 -70° | 0.2 |
| 3 | C5-C6-N7-C8 -2°; C6-N7-C8-F9 -69° | 0.2 |
| 4 | C5-C6-N7-C8 3°; C6-N7-C8-F9 69° | 0.3 |

**Cc1cccc(NCN(C)C)c1**

| conformer | shape | energy above the lowest (kJ/mol) |
| --- | --- | --- |
| 1 | C5-C6-N7-C8 -25°; C6-N7-C8-N9 85°; N7-C8-N9-C10 63° | 0.0 |
| 2 | C5-C6-N7-C8 -171°; C6-N7-C8-N9 62°; N7-C8-N9-C10 -176° | 1.8 |
| 3 | C5-C6-N7-C8 11°; C6-N7-C8-N9 62°; N7-C8-N9-C10 62° | 2.1 |
| 4 | C5-C6-N7-C8 -155°; C6-N7-C8-N9 -114°; N7-C8-N9-C10 -61° | 4.2 |
| 5 | C5-C6-N7-C8 -23°; C6-N7-C8-N9 113°; N7-C8-N9-C10 61° | 4.4 |

**ClCNc1cccc(-c2ccccc2)c1**

| conformer | shape | energy above the lowest (kJ/mol) |
| --- | --- | --- |
| 1 | Cl1-C2-N3-C4 67°; C2-N3-C4-C5 -171°; C7-C8-C9-C10 141° | 0.0 |
| 2 | Cl1-C2-N3-C4 -68°; C2-N3-C4-C5 172°; C7-C8-C9-C10 140° | 1.5 |
| 3 | Cl1-C2-N3-C4 -69°; C2-N3-C4-C5 -10°; C7-C8-C9-C10 39° | 1.6 |

**Clc1cccc(NCBr)c1**

| conformer | shape | energy above the lowest (kJ/mol) |
| --- | --- | --- |
| 1 | C5-C6-N7-C8 -172°; C6-N7-C8-Br9 69° | 0.0 |
| 2 | C5-C6-N7-C8 10°; C6-N7-C8-Br9 69° | 0.0 |
| 3 | C5-C6-N7-C8 -163°; C6-N7-C8-Br9 173° | 23.9 |

**FC(F)(F)CNc1cccc(Cl)c1**

| conformer | shape | energy above the lowest (kJ/mol) |
| --- | --- | --- |
| 1 | F1-C2-C5-N6 176°; C2-C5-N6-C7 79°; C5-N6-C7-C8 -163° | 0.0 |
| 2 | F1-C2-C5-N6 -63°; C2-C5-N6-C7 79°; C5-N6-C7-C8 18° | 0.2 |
| 3 | F1-C2-C5-N6 61°; C2-C5-N6-C7 104°; C5-N6-C7-C8 -23° | 0.4 |
| 4 | F1-C2-C5-N6 -65°; C2-C5-N6-C7 179°; C5-N6-C7-C8 167° | 0.9 |
| 5 | F1-C2-C5-N6 -55°; C2-C5-N6-C7 -179°; C5-N6-C7-C8 16° | 1.5 |

**FC(F)(F)CNc1cccc(S)c1**

| conformer | shape | energy above the lowest (kJ/mol) |
| --- | --- | --- |
| 1 | F1-C2-C5-N6 -62°; C2-C5-N6-C7 79°; C5-N6-C7-C8 -165°; C10-C11-S12-H20 -3° | 0.0 |
| 2 | F1-C2-C5-N6 59°; C2-C5-N6-C7 79°; C5-N6-C7-C8 19°; C10-C11-S12-H20 -7° | 0.1 |
| 3 | F1-C2-C5-N6 -59°; C2-C5-N6-C7 105°; C5-N6-C7-C8 156°; C10-C11-S12-H20 173° | 0.3 |
| 4 | F1-C2-C5-N6 177°; C2-C5-N6-C7 80°; C5-N6-C7-C8 -169°; C10-C11-S12-H20 173° | 0.6 |
| 5 | F1-C2-C5-N6 175°; C2-C5-N6-C7 177°; C5-N6-C7-C8 -15°; C10-C11-S12-H20 3° | 1.1 |